## Effects of one substituent (calculated, gas phase, 298.15 K, machine-learned potential, ±0.5 kcal/mol)

### Bond dissociation enthalpy

substituent: molecule; product; bond dissociation enthalpy (kcal/mol)
phenyl: O=Cc1cccc(C(=O)NCc2ccccc2)c1; O=Cc1cccc(C(=O)N[CH]c2ccccc2)c1 + [H]; 81.7
carboxy: O=Cc1cccc(C(=O)NCC(=O)O)c1; O=Cc1cccc(C(=O)N[CH]C(=O)O)c1 + [H]; 84.0
mercapto: O=Cc1cccc(C(=O)NCS)c1; O=Cc1cccc(C(=O)N[CH]S)c1 + [H]; 92.4
methyl: CCNC(=O)c1cccc(C=O)c1; C[CH]NC(=O)c1cccc(C=O)c1 + [H]; 93.1
ethyl: CCCNC(=O)c1cccc(C=O)c1; CC[CH]NC(=O)c1cccc(C=O)c1 + [H]; 93.5
methoxy: COCNC(=O)c1cccc(C=O)c1; CO[CH]NC(=O)c1cccc(C=O)c1 + [H]; 94.4
bromo: O=Cc1cccc(C(=O)NCBr)c1; O=Cc1cccc(C(=O)N[CH]Br)c1 + [H]; 95.4
acetoxy: CC(=O)OCNC(=O)c1cccc(C=O)c1; CC(=O)O[CH]NC(=O)c1cccc(C=O)c1 + [H]; 97.7

### Proton affinity

substituent: molecule; product; proton affinity (kcal/mol)
cyano: CN(C)N1CC(C#N)CC1=O; CN(C)N1CC(C#N)CC1=[OH+]; 214.4
ethynyl: C#CC1CC(=O)N(N(C)C)C1; C#CC1CC(=[OH+])N(N(C)C)C1; 221.9
hydroxy: CN(C)N1CC(O)CC1=O; CN(C)N1CC(O)CC1=[OH+]; 223.4
H: CN(C)N1CCCC1=O; CN(C)N1CCCC1=[OH+]; 223.8
methyl: CC1CC(=O)N(N(C)C)C1; CC1CC(=[OH+])N(N(C)C)C1; 224.7
dimethylamino: CN(C)C1CC(=O)N(N(C)C)C1; CN(C)C1CC(=[OH+])N(N(C)C)C1; 224.7
phenyl: CN(C)N1CC(c2ccccc2)CC1=O; CN(C)N1CC(c2ccccc2)CC1=[OH+]; 225.3
tert-butyl: CN(C)N1CC(C(C)(C)C)CC1=O; CN(C)N1CC(C(C)(C)C)CC1=[OH+]; 226.6

nitro: CC(C)(C)CNC(=O)C(N)[N+](=O)[O-]; CC(C)(C)CNC(=[OH+])C(N)[N+](=O)[O-]; 211.4
cyano: CC(C)(C)CNC(=O)C(N)C#N; CC(C)(C)CNC(=[OH+])C(N)C#N; 213.3
chloro: CC(C)(C)CNC(=O)C(N)Cl; CC(C)(C)CNC(=[OH+])C(N)Cl; 215.4
ethyl: CCC(N)C(=O)NCC(C)(C)C; CCC(N)C(=[OH+])NCC(C)(C)C; 222.3
methylthio: CSC(N)C(=O)NCC(C)(C)C; CSC(N)C(=[OH+])NCC(C)(C)C; 223.9
vinyl: C=CC(N)C(=O)NCC(C)(C)C; C=CC(N)C(=[OH+])NCC(C)(C)C; 225.3
methoxycarbonyl: COC(=O)C(N)C(=O)NCC(C)(C)C; COC(=O)C(N)C(=[OH+])NCC(C)(C)C; 225.5
tert-butyl: CC(C)(C)CNC(=O)C(N)C(C)(C)C; CC(C)(C)CNC(=[OH+])C(N)C(C)(C)C; 227.3